# Weakest bonds (calculated, gas phase, 298.15 K, ±1.9 kJ/mol)

| molecule | weakest bond | bond dissociation enthalpy (kJ/mol) |
| --- | --- | --- |
| CC(=O)OCCOO | O-O | 203 |
| CC#CCOO | O-O | 189 |
| O=[N+]([O-])CCOO | O-O | 193 |
| CC(=O)OOC(=O)CCF | O-O | 150 |
| CN(C)CCO[N+](=O)[O-] | N-O | 164 |